## Bonds broken and formed, calculated (gas phase, 298.15 K, bond dissociation enthalpies in kJ/mol, machine-learned potential, ±3 kJ/mol)

O=C(OCCO)OCOc1ccccc1 + [H][H] → O=COCOc1ccccc1 + OCCO: ΔH 5.0 kJ/mol
  broken: C-O in O=C(OCCO)OCOc1ccccc1 422.4, H-H in [H][H] 435.4
  formed: C-H in O=COCOc1ccccc1 411.2, O-H in OCCO 441.6